# Bond lengths and angles, calculated (isolated molecules, atoms numbered as in the SMILES, hydrogens last)

## CN[C@H]1[C@@H](F)CCC[C@]1(NC(C)=O)[C@H](O)c1ccc(Br)cc1

bond,length (Å)
C1-N2,1.461
N2-C3,1.464
C3-C4,1.522
C4-F5,1.397
C4-C6,1.514
C6-C7,1.527
C7-C8,1.526
C8-C9,1.534
C9-N10,1.466
N10-C11,1.346
C11-C12,1.507
C11=O13,1.230
C9-C14,1.563
C14-O15,1.406
C14-C16,1.516
C16:C17,1.394
C17:C18,1.391
C18:C19,1.386
C19-Br20,1.890
C19:C21,1.388
C21:C22,1.390
C9-C3,1.555
C22:C16,1.394

angle,value (degrees)
C1-N2-C3,112.9
N2-C3-C4,111.3
N2-C3-C9,110.4
C4-C3-C9,109.1
C3-C4-F5,108.1
C3-C4-C6,113.0
F5-C4-C6,108.5
C4-C6-C7,110.8
C6-C7-C8,111.4
C7-C8-C9,113.4
C8-C9-N10,105.2
C8-C9-C14,110.9
C8-C9-C3,108.3
N10-C9-C14,111.8

## NS(=O)(=O)[C@H]1C[C@H]2CCC[C@H]2C[C@@H]1OC(=O)c1ncon1

bond,length (Å)
N1-S2,1.634
S2=O3,1.430
S2=O4,1.432
S2-C5,1.795
C5-C6,1.527
C6-C7,1.530
C7-C8,1.528
C8-C9,1.542
C9-C10,1.546
C10-C11,1.540
C11-C12,1.526
C12-C13,1.517
C13-O14,1.447
O14-C15,1.334
C15=O16,1.197
C15-C17,1.492
C17:N18,1.372
N18:C19,1.290
C19:O20,1.337
O20:N21,1.389
C13-C5,1.517
N21:C17,1.306
C11-C7,1.535

angle,value (degrees)
N1-S2-O3,105.5
N1-S2-O4,111.6
N1-S2-C5,103.1
O3-S2-O4,120.4
O3-S2-C5,108.3
O4-S2-C5,106.7
S2-C5-C6,110.1
S2-C5-C13,111.2
C6-C5-C13,108.6
C5-C6-C7,110.5
C6-C7-C8,111.5
C6-C7-C11,111.8
C8-C7-C11,102.3
C7-C8-C9,104.6

## CC(=O)OCC(=N)OCc1ccc([N+](=O)[O-])cc1

bond,length (Å)
C1-C2,1.497
C2=O3,1.201
C2-O4,1.354
O4-C5,1.422
C5-C6,1.503
C6=N7,1.263
C6-O8,1.347
O8-C9,1.436
C9-C10,1.503
C10:C11,1.396
C11:C12,1.387
C12:C13,1.387
C13-N14,1.469
N14=O15,1.222
N14-O16,1.222
C13:C17,1.385
C17:C18,1.389
C18:C10,1.392

angle,value (degrees)
C1-C2-O3,126.3
C1-C2-O4,110.9
O3-C2-O4,122.8
C2-O4-C5,114.5
O4-C5-C6,108.0
C5-C6-N7,128.6
C5-C6-O8,108.5
N7-C6-O8,122.9
C6-O8-C9,115.7
O8-C9-C10,111.3
C9-C10-C11,119.5
C9-C10-C18,120.9
C11-C10-C18,119.6
C10-C11-C12,120.7

## C#Cc1cnns1

bond,length (Å)
C1#C2,1.206
C2-C3,1.414
C3:C4,1.376
C4:N5,1.359
N5:N6,1.288
N6:S7,1.679
S7:C3,1.699

angle,value (degrees)
C1-C2-C3,179.5
C2-C3-C4,128.4
C2-C3-S7,124.5
C4-C3-S7,107.0
C3-C4-N5,114.4
C4-N5-N6,113.9
N5-N6-S7,111.7
N6-S7-C3,93.0